Computed conformers (gas phase, atoms numbered as in the SMILES, hydrogens last, from a machine-learned potential, ±0.4 kJ/mol):

**C=C[C@H](OC(=O)Cc1ccc(OC)cc1)C(C)C**

conformer: shape | energy above the lowest (kJ/mol)
1: C1-C2-C3-O4 -130°; C2-C3-O4-C5 158°; C3-O4-C5-O6 -8°; O4-C5-C7-C8 -74°; C5-C7-C8-C9 -65° | 0.00
2: C1-C2-C3-O4 -130°; C2-C3-O4-C5 158°; C3-O4-C5-O6 -9°; O4-C5-C7-C8 -74°; C5-C7-C8-C9 -68° | 0.07
3: C1-C2-C3-O4 5°; C2-C3-O4-C5 123°; C3-O4-C5-O6 -5°; O4-C5-C7-C8 -76°; C5-C7-C8-C9 92° | 1.85
4: C1-C2-C3-O4 -2°; C2-C3-O4-C5 145°; C3-O4-C5-O6 0°; O4-C5-C7-C8 41°; C5-C7-C8-C9 -87° | 3.36
5: C1-C2-C3-O4 -122°; C2-C3-O4-C5 91°; C3-O4-C5-O6 -1°; O4-C5-C7-C8 -75°; C5-C7-C8-C9 -89° | 3.74

**CN(C)C[SiH2]S(C)(=O)=O**

1: C1-N2-C4-Si5 154°; N2-C4-Si5-S6 -68°; C4-Si5-S6-C7 74° | 0.00
2: C1-N2-C4-Si5 87°; N2-C4-Si5-S6 -170°; C4-Si5-S6-C7 -174° | 6.13
3: C1-N2-C4-Si5 157°; N2-C4-Si5-S6 178°; C4-Si5-S6-C7 176° | 6.24
4: C1-N2-C4-Si5 84°; N2-C4-Si5-S6 -177°; C4-Si5-S6-C7 72° | 8.95
5: C1-N2-C4-Si5 63°; N2-C4-Si5-S6 180°; C4-Si5-S6-C7 180° | 12.05

**CC(C)c1nc(CO)co1**

1: C1-C2-C4-N5 112°; N5-C6-C7-O8 53°; C6-C7-O8-H20 -47° | 0.00
2: C1-C2-C4-N5 116°; N5-C6-C7-O8 -55°; C6-C7-O8-H20 48° | 0.84
3: C1-C2-C4-N5 -114°; N5-C6-C7-O8 -180°; C6-C7-O8-H20 180° | 5.26
4: C1-C2-C4-N5 -117°; N5-C6-C7-O8 180°; C6-C7-O8-H20 179° | 6.12